Interaction energies (calculated, gas phase, molecules kept rigid in the shapes that they have in contact, zero with the same shapes far apart, machine-learned potential, ±0.1 kcal/mol)

C=CC(C)(O)O and NC=O, H···O:

| distance (Å) | interaction energy (kcal/mol) |
| --- | --- |
| 1.43 | -4.1 |
| 1.63 | -12.2 |
| 1.83 | -14.0 |
| 2.03 | -13.1 |
| 2.23 | -11.3 |
| 2.53 | -8.5 |
| 2.83 | -6.2 |
| 3.33 | -3.7 |
| 3.83 | -2.2 |
| 4.83 | -1.0 |
| 5.83 | -0.5 |
| 7.83 | -0.2 |

[Cl-] and OCCO, Cl···H:

| distance (Å) | interaction energy (kcal/mol) |
| --- | --- |
| 1.62 | -14.7 |
| 1.82 | -21.7 |
| 2.02 | -23.3 |
| 2.22 | -22.4 |
| 2.42 | -20.5 |
| 2.72 | -17.4 |
| 3.02 | -14.5 |
| 3.52 | -10.8 |
| 4.02 | -8.3 |
| 5.02 | -5.3 |
| 6.02 | -3.5 |
| 8.02 | -2.0 |

CO[C@@H](C)C=O and C1CO1, O···C:

| distance (Å) | interaction energy (kcal/mol) |
| --- | --- |
| 2.87 | -1.4 |
| 3.07 | -3.4 |
| 3.27 | -3.9 |
| 3.47 | -3.6 |
| 3.67 | -3.2 |
| 3.97 | -2.4 |
| 4.27 | -1.7 |
| 4.77 | -1.0 |
| 5.27 | -0.6 |
| 6.27 | -0.2 |
| 7.27 | -0.1 |
| 9.27 | 0.0 |